Calculated enthalpies of homolysis (gas phase, 298.15 K, ±0.6 kcal/mol):

CC(C)c1cccc(S(=O)(=O)NCC(C)(C)C)c1:

bond: radicals formed; enthalpy of homolysis (kcal/mol)
C-H: CC(C)c1cc[c]c(S(=O)(=O)NCC(C)(C)C)c1 + hydrogen atom ([H]); 114.5
C-H: CC(C)c1[c]c(S(=O)(=O)NCC(C)(C)C)ccc1 + hydrogen atom ([H]); 113.3
C-H: CC(C)c1c[c]cc(S(=O)(=O)NCC(C)(C)C)c1 + hydrogen atom ([H]); 112.9
C-H: CC(C)c1[c]ccc(S(=O)(=O)NCC(C)(C)C)c1 + hydrogen atom ([H]); 112.8
C-H: [CH2]C(C)(C)CNS(=O)(=O)c1cccc(C(C)C)c1 + hydrogen atom ([H]); 102.1
C-C: isopropyl radical (C[CH]C) + CC(C)(C)CNS(=O)(=O)c1c[c]ccc1; 101.9
C-H: [CH2]C(C)c1cccc(S(=O)(=O)NCC(C)(C)C)c1 + hydrogen atom ([H]); 101.7
N-H: CC(C)c1cccc(S(=O)(=O)[N]CC(C)(C)C)c1 + hydrogen atom ([H]); 100.5
C-H: CC(C)c1cccc(S(=O)(=O)N[CH]C(C)(C)C)c1 + hydrogen atom ([H]); 94.6
C-N: CC(C)c1cccc(S([NH])(=O)=O)c1 + [CH2]C(C)(C)C; 93.5
C-C: C[C](C)CNS(=O)(=O)c1cccc(C(C)C)c1 + methyl radical ([CH3]); 88.0
C-H: C[C](C)c1cccc(S(=O)(=O)NCC(C)(C)C)c1 + hydrogen atom ([H]); 86.9
C-S: CC(C)c1c[c]ccc1 + CC(C)(C)CN[S](=O)=O; 85.6
C-C: [CH2]NS(=O)(=O)c1cccc(C(C)C)c1 + tert-butyl radical (C[C](C)C); 83.6
C-C: methyl radical ([CH3]) + C[CH]c1cccc(S(=O)(=O)NCC(C)(C)C)c1; 77.0
N-S: CC(C)c1cccc([S](=O)=O)c1 + CC(C)(C)C[NH]; 74.4

CC(C)N1CCC(Cl)CC1=O:

C-H: [CH2]C(C)N1CCC(Cl)CC1=O + hydrogen atom ([H]); 101.3
C-H: CC(C)N1C[CH]C(Cl)CC1=O + hydrogen atom ([H]); 98.8
C-H: CC(C)N1CC[C](Cl)CC1=O + hydrogen atom ([H]); 96.5
C-H: C[C](C)N1CCC(Cl)CC1=O + hydrogen atom ([H]); 96.2
C-H: CC(C)N1CCC(Cl)[CH]C1=O + hydrogen atom ([H]); 93.8
C-N: isopropyl radical (C[CH]C) + O=C1CC(Cl)CC[N]1; 92.3
C-H: CC(C)N1[CH]CC(Cl)CC1=O + hydrogen atom ([H]); 90.6
C-Cl: CC(C)N1CC[CH]CC1=O + chlorine atom ([Cl]); 84.0
C-C: methyl radical ([CH3]) + C[CH]N1CCC(Cl)CC1=O; 83.8

NCC(=O)COS(=O)(=O)O:

O-H: NCC(=O)COS([O])(=O)=O + hydrogen atom ([H]); 103.8
N-H: [NH]CC(=O)COS(=O)(=O)O + hydrogen atom ([H]); 102.4
O-S: NCC(=O)CO[S](=O)=O + hydroxyl radical ([OH]); 97.3
C-H: NCC(=O)[CH]OS(=O)(=O)O + hydrogen atom ([H]); 90.2
O-S: NCC(=O)C[O] + O=[S](=O)O; 87.9
C-C: NC[C]=O + [CH2]OS(=O)(=O)O; 87.7
C-O: [CH2]C(=O)CN + [O]S(=O)(=O)O; 86.8
C-C: [CH2]N + O=[C]COS(=O)(=O)O; 82.5
C-N: amino radical ([NH2]) + [CH2]C(=O)COS(=O)(=O)O; 81.4
C-H: N[CH]C(=O)COS(=O)(=O)O + hydrogen atom ([H]); 74.3

CCC(=O)ON=CC(=O)OC:

C-H: CCC(=O)ON=[C]C(=O)OC + hydrogen atom ([H]); 105.4
C-H: [CH2]CC(=O)ON=CC(=O)OC + hydrogen atom ([H]); 102.0
C-O: CCC(=O)ON=C[C]=O + methoxy radical (C[O]); 100.4
C-H: [CH2]OC(=O)C=NOC(=O)CC + hydrogen atom ([H]); 99.8
C-C: [CH]=NOC(=O)CC + CO[C]=O; 95.0
C-H: C[CH]C(=O)ON=CC(=O)OC + hydrogen atom ([H]); 93.7
C-C: ethyl radical ([CH2]C) + COC(=O)C=NO[C]=O; 92.4
C-O: CCC(=O)ON=CC([O])=O + methyl radical ([CH3]); 89.8
C-C: methyl radical ([CH3]) + [CH2]C(=O)ON=CC(=O)OC; 87.0
C-O: CC[C]=O + COC(=O)C=N[O]; 69.4
N-O: CCC([O])=O + COC(=O)C=[N]; 50.9

COC(=O)COC(=O)OCc1ccc(C#N)cc1:

C-C: COC(=O)COC(=O)OCc1cc[c]cc1 + [C]#N; 133.5
C-H: COC(=O)COC(=O)OCc1c[c]c(C#N)cc1 + hydrogen atom ([H]); 114.6
C-H: COC(=O)COC(=O)OCc1[c]cc(C#N)cc1 + hydrogen atom ([H]); 113.8
C-O: COC(=O)C[O] + N#Cc1ccc(CO[C]=O)cc1; 104.5
C-O: COC(=O)CO[C]=O + N#Cc1ccc(C[O])cc1; 103.7
C-C: [CH2]OC(=O)OCC(=O)OC + N#Cc1cc[c]cc1; 103.1
C-O: methoxy radical (C[O]) + N#Cc1ccc(COC(=O)OC[C]=O)cc1; 100.9
C-H: [CH2]OC(=O)COC(=O)OCc1ccc(C#N)cc1 + hydrogen atom ([H]); 99.9
C-H: COC(=O)[CH]OC(=O)OCc1ccc(C#N)cc1 + hydrogen atom ([H]); 94.4
C-C: CO[C]=O + [CH2]OC(=O)OCc1ccc(C#N)cc1; 91.6
C-O: methyl radical ([CH3]) + N#Cc1ccc(COC(=O)OCC([O])=O)cc1; 90.3
C-H: COC(=O)COC(=O)O[CH]c1ccc(C#N)cc1 + hydrogen atom ([H]); 85.7
C-O: [CH2]C(=O)OC + N#Cc1ccc(COC([O])=O)cc1; 84.3
C-O: COC(=O)COC([O])=O + [CH2]c1ccc(C#N)cc1; 77.2

CN(CBr)c1sncc1OC(=O)c1cccc2c1CCCC2:

C-H: CN(CBr)c1sncc1OC(=O)c1c[c]cc2c1CCCC2 + hydrogen atom ([H]); 113.3
C-H: CN(CBr)c1sncc1OC(=O)c1[c]ccc2c1CCCC2 + hydrogen atom ([H]); 112.9
C-H: CN(CBr)c1sncc1OC(=O)c1cc[c]c2c1CCCC2 + hydrogen atom ([H]); 112.2
C-H: CN(CBr)c1sn[c]c1OC(=O)c1cccc2c1CCCC2 + hydrogen atom ([H]); 111.2
C-C: CN(CBr)c1sncc1O[C]=O + [c]1cccc2c1CCCC2; 106.5
C-N: C[N]CBr + O=C(Oc1[c]snc1)c1cccc2c1CCCC2; 101.2
C-H: CN(CBr)c1sncc1OC(=O)c1cccc2c1CC[CH]C2 + hydrogen atom ([H]); 99.1
C-H: CN(CBr)c1sncc1OC(=O)c1cccc2c1C[CH]CC2 + hydrogen atom ([H]); 98.9
C-O: CN(CBr)c1[c]cns1 + [O]C(=O)c1cccc2c1CCCC2; 98.8
C-H: CN([CH]Br)c1sncc1OC(=O)c1cccc2c1CCCC2 + hydrogen atom ([H]); 96.2
C-H: [CH2]N(CBr)c1sncc1OC(=O)c1cccc2c1CCCC2 + hydrogen atom ([H]); 95.0
C-H: CN(CBr)c1sncc1OC(=O)c1cccc2c1CCC[CH]2 + hydrogen atom ([H]); 86.3
C-H: CN(CBr)c1sncc1OC(=O)c1cccc2c1[CH]CCC2 + hydrogen atom ([H]); 85.4
C-N: methyl radical ([CH3]) + O=C(Oc1cnsc1[N]CBr)c1cccc2c1CCCC2; 71.1
C-N: C[N]c1sncc1OC(=O)c1cccc2c1CCCC2 + [CH2]Br; 70.6
C-Br: [CH2]N(C)c1sncc1OC(=O)c1cccc2c1CCCC2 + bromine atom ([Br]); 65.7
C-O: CN(CBr)c1sncc1[O] + O=[C]c1cccc2c1CCCC2; 64.9